Acidities, calculated (isolated molecules, 298.15 K, machine-learned potential, ±1.9 kJ/mol)

ONc1ccnnc1:

| ion formed | atom | deprotonation enthalpy (kJ/mol) |
| --- | --- | --- |
| O[N-]c1ccnnc1 | N | 1417 |
| [O-]Nc1ccnnc1 | O | 1440 |

C[SiH2]CS:

| ion formed | atom | deprotonation enthalpy (kJ/mol) |
| --- | --- | --- |
| C[SiH2]C[S-] | S | 1461 |

NC(C(=O)O)C(F)(F)F:

| ion formed | atom | deprotonation enthalpy (kJ/mol) |
| --- | --- | --- |
| NC(C(=O)[O-])C(F)(F)F | O | 1384 |
| N[C-](C(=O)O)C(F)(F)F | C | 1465 |